Geometry (computed, gas phase, Å, at the energy minimum)

35
C13H17F3O2
H -1.562 -1.361 -2.890
C 3.472 -0.005 3.059
C -1.642 -0.592 0.399
H 1.411 1.728 3.024
C 1.890 -1.328 1.636
H 1.095 1.242 -2.442
C 0.657 -1.484 1.012
F 3.902 1.262 3.024
H -1.673 2.373 -2.551
H -2.832 0.187 -1.146
H -2.447 0.980 -3.315
F 3.379 -0.345 4.354
C -0.846 0.457 -1.936
C -0.031 0.669 1.840
O -2.688 -0.258 1.295
C -0.617 -0.907 -2.584
F 4.432 -0.767 2.525
C -1.493 1.382 -2.971
H 2.640 -2.101 1.560
C -0.304 -0.483 1.101
H -2.629 -1.994 -0.462
H 0.366 2.024 -1.039
O -1.784 -1.930 -0.009
H -1.889 1.393 -0.306
H -0.841 1.495 -3.837
C 1.197 0.830 2.461
H 0.443 -2.380 0.450
C -1.831 0.399 -0.754
H -0.000 -0.786 -3.476
H -2.615 -0.855 2.046
C 0.502 1.067 -1.543
H 1.077 0.417 -0.887
H -0.785 1.438 1.924
C 2.160 -0.169 2.351
H -0.116 -1.598 -1.911

Structure: CC(C)(C)CC(O)(O)c1ccc(C(F)(F)F)cc1